Calculated electron affinities of radicals (isolated molecules, 298.15 K, ±0.5 kcal/mol)

radical	anion	electron affinity (kcal/mol)
O=C(OCBr)[C](O)F	O=C(OCBr)[C-](O)F	42.0
O=C(OCBr)[C](O)Cc1ccccc1	O=C(OCBr)[C-](O)Cc1ccccc1	43.8
O=C(OCBr)[C](O)c1ccccc1	O=C(OCBr)[C-](O)c1ccccc1	46.6
O=C(OCBr)[C](O)CO	O=C(OCBr)[C-](O)CO	47.0
O=C(OCBr)[C](O)S	O=C(OCBr)[C-](O)S	48.6
O=C(O)COC(=O)[C](O)S	O=C(O)COC(=O)[C-](O)S	52.7
O=C(O)[CH]OC(=O)C(O)S	O=C(O)[CH-]OC(=O)C(O)S	57.2
O=C(O)[CH]OC(=O)C(O)[N+](=O)[O-]	O=C(O)[CH-]OC(=O)C(O)[N+](=O)[O-]	59.6
[O]C(C(=O)OCBr)c1ccccc1	O=C(OCBr)C([O-])c1ccccc1	66.0
[O]C(Cc1ccccc1)C(=O)OCBr	O=C(OCBr)C([O-])Cc1ccccc1	66.8
[O]CC(O)C(=O)OCBr	O=C(OCBr)C(O)C[O-]	67.9
O=C(OCBr)C(O)[S]	O=C(OCBr)C(O)[S-]	69.9
[O]C(CO)C(=O)OCBr	O=C(OCBr)C([O-])CO	72.0
O=C(O)COC(=O)C(O)[S]	O=C(O)COC(=O)C(O)[S-]	74.4
[O]C(F)C(=O)OCBr	O=C(OCBr)C([O-])F	84.9
[O]C(=O)COC(=O)C(O)S	O=C([O-])COC(=O)C(O)S	101.0
[O]C(=O)COC(=O)C(O)[N+](=O)[O-]	O=C([O-])COC(=O)C(O)[N+](=O)[O-]	102.1